Bond dissociation enthalpy by substituent (calculated, gas phase, 298.15 K, ±0.02 eV)

substituent	molecule	product	bond dissociation enthalpy (eV)
hydroxy	OCBC1CCC1	O[CH]BC1CCC1 + [H]	3.329
4-nitrophenyl	O=[N+]([O-])c1ccc(CBC2CCC2)cc1	O=[N+]([O-])c1ccc([CH]BC2CCC2)cc1 + [H]	3.620
phenyl	B(Cc1ccccc1)C1CCC1	B([CH]c1ccccc1)C1CCC1 + [H]	3.645
4-pyridyl	B(Cc1ccncc1)C1CCC1	B([CH]c1ccncc1)C1CCC1 + [H]	3.720
cyclopropyl	B(CC1CC1)C1CCC1	B([CH]C1CC1)C1CCC1 + [H]	3.730
cyclobutyl	B(CC1CCC1)C1CCC1	B([CH]C1CCC1)C1CCC1 + [H]	3.899
hydroxymethyl	OCCBC1CCC1	OC[CH]BC1CCC1 + [H]	3.950
carbamoyl	NC(=O)CBC1CCC1	NC(=O)[CH]BC1CCC1 + [H]	4.007
H	CBC1CCC1	[CH2]BC1CCC1 + [H]	4.139

substituent	molecule	product	bond dissociation enthalpy (eV)
bromo	O=C(CBr)Oc1ccccc1	O=[C]CBr + [O]c1ccccc1	3.208
dimethylamino	CN(C)CC(=O)Oc1ccccc1	CN(C)C[C]=O + [O]c1ccccc1	3.217
chloro	O=C(CCl)Oc1ccccc1	O=[C]CCl + [O]c1ccccc1	3.228
methoxy	COCC(=O)Oc1ccccc1	COC[C]=O + [O]c1ccccc1	3.266
mercapto	O=C(CS)Oc1ccccc1	O=[C]CS + [O]c1ccccc1	3.270
fluoro	O=C(CF)Oc1ccccc1	O=[C]CF + [O]c1ccccc1	3.277
tert-butyl	CC(C)(C)CC(=O)Oc1ccccc1	CC(C)(C)C[C]=O + [O]c1ccccc1	3.287
propynyl	CC#CCC(=O)Oc1ccccc1	CC#CC[C]=O + [O]c1ccccc1	3.289
silyl	O=C(C[SiH3])Oc1ccccc1	O=[C]C[SiH3] + [O]c1ccccc1	3.292
vinyl	C=CCC(=O)Oc1ccccc1	C=CC[C]=O + [O]c1ccccc1	3.301
trimethylsilyl	C[Si](C)(C)CC(=O)Oc1ccccc1	C[Si](C)(C)C[C]=O + [O]c1ccccc1	3.303
trifluoromethyl	O=C(CC(F)(F)F)Oc1ccccc1	O=[C]CC(F)(F)F + [O]c1ccccc1	3.303
2-thienyl	O=C(Cc1cccs1)Oc1ccccc1	O=[C]Cc1cccs1 + [O]c1ccccc1	3.304
cyclopropyl	O=C(CC1CC1)Oc1ccccc1	O=[C]CC1CC1 + [O]c1ccccc1	3.305
phenoxy	O=C(COc1ccccc1)Oc1ccccc1	O=[C]COc1ccccc1 + [O]c1ccccc1	3.308
methyl	CCC(=O)Oc1ccccc1	CC[C]=O + [O]c1ccccc1	3.309
cyclobutyl	O=C(CC1CCC1)Oc1ccccc1	O=[C]CC1CCC1 + [O]c1ccccc1	3.310
allyl	C=CCCC(=O)Oc1ccccc1	C=CCC[C]=O + [O]c1ccccc1	3.310
4-aminophenyl	Nc1ccc(CC(=O)Oc2ccccc2)cc1	Nc1ccc(C[C]=O)cc1 + [O]c1ccccc1	3.311
ethyl	CCCC(=O)Oc1ccccc1	CCC[C]=O + [O]c1ccccc1	3.311
isopropyl	CC(C)CC(=O)Oc1ccccc1	CC(C)C[C]=O + [O]c1ccccc1	3.313
4-pyridyl	O=C(Cc1ccncc1)Oc1ccccc1	O=[C]Cc1ccncc1 + [O]c1ccccc1	3.314
4-methoxyphenyl	COc1ccc(CC(=O)Oc2ccccc2)cc1	COc1ccc(C[C]=O)cc1 + [O]c1ccccc1	3.314
4-fluorophenyl	O=C(Cc1ccc(F)cc1)Oc1ccccc1	O=[C]Cc1ccc(F)cc1 + [O]c1ccccc1	3.314
phenyl	O=C(Cc1ccccc1)Oc1ccccc1	O=[C]Cc1ccccc1 + [O]c1ccccc1	3.314
formyl	O=CCC(=O)Oc1ccccc1	O=[C]CC=O + [O]c1ccccc1	3.317
4-chlorophenyl	O=C(Cc1ccc(Cl)cc1)Oc1ccccc1	O=[C]Cc1ccc(Cl)cc1 + [O]c1ccccc1	3.319
4-cyanophenyl	N#Cc1ccc(CC(=O)Oc2ccccc2)cc1	N#Cc1ccc(C[C]=O)cc1 + [O]c1ccccc1	3.322
chloromethyl	O=C(CCCl)Oc1ccccc1	O=[C]CCCl + [O]c1ccccc1	3.324
acetoxy	CC(=O)OCC(=O)Oc1ccccc1	CC(=O)OC[C]=O + [O]c1ccccc1	3.325
methoxycarbonyl	COC(=O)CC(=O)Oc1ccccc1	COC(=O)C[C]=O + [O]c1ccccc1	3.329
2-hydroxyethyl	O=C(CCCO)Oc1ccccc1	O=[C]CCCO + [O]c1ccccc1	3.337
carboxy	O=C(O)CC(=O)Oc1ccccc1	O=[C]CC(=O)O + [O]c1ccccc1	3.337
benzyl	O=C(CCc1ccccc1)Oc1ccccc1	O=[C]CCc1ccccc1 + [O]c1ccccc1	3.340
methylsulfinyl	CS(=O)CC(=O)Oc1ccccc1	CS(=O)C[C]=O + [O]c1ccccc1	3.344
cyanomethyl	N#CCCC(=O)Oc1ccccc1	N#CCC[C]=O + [O]c1ccccc1	3.345
carbamoyl	NC(=O)CC(=O)Oc1ccccc1	NC(=O)C[C]=O + [O]c1ccccc1	3.355
acetamido	CC(=O)NCC(=O)Oc1ccccc1	CC(=O)NC[C]=O + [O]c1ccccc1	3.370
dihydroxyboryl	O=C(CB(O)O)Oc1ccccc1	O=[C]CB(O)O + [O]c1ccccc1	3.372
methylsulfonyl	CS(=O)(=O)CC(=O)Oc1ccccc1	CS(=O)(=O)C[C]=O + [O]c1ccccc1	3.397